## Computed bonds broken and formed (gas phase, 298.15 K, bond dissociation enthalpies in kJ/mol, from a machine-learned potential, ±2 kJ/mol)

C=COC(C=C)C(C)=O + Br (hydrogen bromide) -> C=CC(OC=CBr)C(C)=O + [H][H] (hydrogen)
Broken: C-H in C=COC(C=C)C(C)=O 473.7, Br-H in Br (hydrogen bromide) 364.7
Formed: C-Br in C=CC(OC=CBr)C(C)=O 333.9, H-H in [H][H] (hydrogen) 435.4
ΔH = 838.4 - 769.3 = 69.1 kJ/mol